## Calculated vibrations (gas phase, harmonic)

### C#Cc1cocc1CO, C7H6O2

Harmonic vibrations (cm^-1): 65, 105, 161, 213, 216, 262, 387, 452, 543, 586, 603, 609, 650, 668, 730, 778, 820, 903, 1049, 1070, 1081, 1164, 1192, 1222, 1256, 1261, 1312, 1383, 1476, 1522, 1581, 1655, 2174, 3008, 3041, 3290, 3306, 3464, 3867
Zero-point energy: 3.045 eV
Entropy at 298.15 K (vibrations below 60 cm^-1 counted as 60): 380.8 J/(mol K)
Rotational constants (GHz): 2.199, 1.504, 0.898

### C#Cc1cocc1Cc1ccccc1, C13H10O

Harmonic vibrations (cm^-1): 23, 29, 60, 106, 161, 226, 233, 286, 334, 410, 453, 478, 520, 561, 604, 608, 615, 629, 654, 668, 708, 717, 774, 792, 816, 837, 860, 901, 934, 944, 987, 1005, 1019, 1050, 1078, 1100, 1141, 1172, 1193, 1199, 1205, 1233, 1247, 1304, 1327, 1334, 1362, 1411, 1488, 1488, 1534, 1580, 1634, 1640, 1655, 2173, 3037, 3075, 3172, 3172, 3187, 3196, 3208, 3285, 3289, 3463
Zero-point energy: 5.120 eV
Entropy at 298.15 K (vibrations below 60 cm^-1 counted as 60): 451.5 J/(mol K)
Rotational constants (GHz): 1.533, 0.381, 0.342

### C#Cc1cocc1F, C6H3FO

Harmonic vibrations (cm^-1): 127, 157, 313, 352, 457, 512, 601, 606, 618, 655, 675, 707, 753, 808, 885, 1070, 1189, 1215, 1245, 1323, 1419, 1591, 1666, 2184, 3294, 3310, 3465
Zero-point energy: 1.934 eV
Entropy at 298.15 K (vibrations below 60 cm^-1 counted as 60): 337.6 J/(mol K)
Rotational constants (GHz): 3.597, 1.905, 1.245

### C#Cc1cocc1N(C)C, C8H9NO

Harmonic vibrations (cm^-1): 72, 130, 160, 175, 234, 244, 290, 367, 387, 406, 488, 530, 598, 603, 615, 662, 667, 673, 742, 810, 884, 966, 1078, 1082, 1126, 1158, 1183, 1194, 1243, 1268, 1280, 1353, 1412, 1446, 1474, 1495, 1506, 1509, 1522, 1584, 1642, 2174, 2958, 2973, 3085, 3094, 3134, 3158, 3287, 3299, 3464
Zero-point energy: 4.146 eV
Entropy at 298.15 K (vibrations below 60 cm^-1 counted as 60): 398.4 J/(mol K)
Rotational constants (GHz): 1.671, 1.391, 0.798

### C#Cc1cocc1OC(C)=O, C8H6O3

Harmonic vibrations (cm^-1): 47, 68, 96, 98, 162, 194, 321, 330, 354, 464, 517, 584, 596, 606, 610, 621, 669, 672, 773, 782, 814, 897, 932, 1034, 1072, 1075, 1183, 1198, 1248, 1269, 1314, 1408, 1418, 1481, 1487, 1584, 1638, 1819, 2180, 3069, 3144, 3187, 3293, 3345, 3465
Zero-point energy: 3.293 eV
Entropy at 298.15 K (vibrations below 60 cm^-1 counted as 60): 422.8 J/(mol K)
Rotational constants (GHz): 1.686, 0.887, 0.583

### C#Cc1cocc1[N+](=O)[O-], C6H3NO3

Harmonic vibrations (cm^-1): 49, 120, 163, 210, 226, 403, 434, 445, 570, 606, 628, 641, 646, 671, 753, 806, 834, 848, 893, 1083, 1143, 1204, 1238, 1294, 1387, 1436, 1573, 1583, 1632, 2188, 3297, 3310, 3463
Zero-point energy: 2.218 eV
Entropy at 298.15 K (vibrations below 60 cm^-1 counted as 60): 378.1 J/(mol K)
Rotational constants (GHz): 1.754, 1.511, 0.812